**Calculated vibrations (gas phase, harmonic)**

**C#CC/C=C\SCC=C, C8H10S**

Harmonic vibrations (cm^-1): 21, 46, 74, 95, 138, 177, 219, 310, 321, 396, 409, 499, 577, 618, 641, 652, 692, 751, 777, 893, 933, 941, 957, 961, 977, 1018, 1048, 1105, 1211, 1237, 1251, 1259, 1316, 1322, 1381, 1448, 1470, 1477, 1658, 1687, 2178, 3028, 3058, 3067, 3116, 3144, 3165, 3168, 3185, 3240, 3466
Zero-point energy: 399.4 kJ/mol
Entropy at 298.15 K (vibrations below 60 cm^-1 counted as 60): 432.9 J/(mol K)
Rotational constants (GHz): 3.861, 0.524, 0.489

**COc1cccc(NCC(C)C)c1, C11H17NO**

Harmonic vibrations (cm^-1): 38, 48, 55, 90, 177, 200, 219, 222, 242, 277, 284, 300, 333, 384, 422, 449, 460, 489, 536, 570, 613, 642, 699, 740, 765, 832, 846, 853, 888, 932, 956, 966, 971, 981, 1009, 1093, 1100, 1119, 1162, 1180, 1183, 1186, 1204, 1211, 1242, 1281, 1307, 1330, 1336, 1375, 1382, 1398, 1409, 1423, 1469, 1488, 1494, 1497, 1505, 1506, 1511, 1514, 1519, 1522, 1554, 1640, 1665, 3021, 3022, 3025, 3032, 3043, 3079, 3089, 3095, 3100, 3110, 3113, 3154, 3172, 3193, 3213, 3229, 3619
Zero-point energy: 691.4 kJ/mol
Entropy at 298.15 K (vibrations below 60 cm^-1 counted as 60): 481.8 J/(mol K)
Rotational constants (GHz): 1.289, 0.439, 0.361

**CP(C)OCCc1nnsn1, C5H10N3OPS**

Harmonic vibrations (cm^-1): 26, 35, 50, 76, 134, 188, 212, 219, 247, 278, 297, 352, 399, 482, 553, 600, 659, 681, 717, 721, 742, 821, 830, 867, 869, 898, 912, 964, 974, 1021, 1064, 1111, 1197, 1252, 1294, 1313, 1327, 1337, 1370, 1414, 1454, 1464, 1466, 1472, 1482, 1502, 1521, 3026, 3030, 3040, 3061, 3110, 3115, 3121, 3126, 3132, 3134
Zero-point energy: 417.3 kJ/mol
Entropy at 298.15 K (vibrations below 60 cm^-1 counted as 60): 465.2 J/(mol K)
Rotational constants (GHz): 1.683, 0.470, 0.417